A relaxed molecule, calculated positions (Å). Atoms in the order of the SMILES, hydrogens last

C=C[C@@H](Cc1ccccc1)O/C=C\NC(C)=O

C3 [C@@H]: H21, C4, O11 clockwise seen from C2
C12=C13 Z: O11 and N14 on the same side

C1: at (-4.251, 1.287, 0.033)
C2: at (-3.590, 0.195, 0.411)
C3: at (-2.251, -0.251, -0.103)
C4: at (-1.600, 0.688, -1.113)
C5: at (-0.274, 0.162, -1.594)
C6: at (-0.221, -0.933, -2.457)
C7: at (0.999, -1.449, -2.877)
C8: at (2.188, -0.871, -2.441)
C9: at (2.145, 0.225, -1.587)
C10: at (0.920, 0.736, -1.167)
O11: at (-1.365, -0.520, 0.996)
C12: at (-1.081, 0.561, 1.790)
C13: at (0.148, 0.704, 2.289)
N14: at (1.178, -0.174, 1.968)
C15: at (2.469, 0.035, 2.363)
C16: at (3.451, -1.005, 1.886)
O17: at (2.792, 0.971, 3.069)
H18: at (-3.857, 1.974, -0.702)
H19: at (-5.220, 1.517, 0.451)
H20: at (-4.023, -0.463, 1.157)
H21: at (-2.370, -1.233, -0.564)
H22: at (-1.466, 1.672, -0.659)
H23: at (-2.284, 0.804, -1.956)
H24: at (-1.141, -1.385, -2.806)
H25: at (1.023, -2.296, -3.549)
H26: at (3.138, -1.267, -2.770)
H27: at (3.063, 0.684, -1.245)
H28: at (0.892, 1.583, -0.493)
H29: at (-1.888, 1.238, 2.030)
H30: at (0.406, 1.497, 2.971)
H31: at (0.970, -0.902, 1.306)
H32: at (3.131, -1.485, 0.963)
H33: at (3.556, -1.767, 2.659)
H34: at (4.418, -0.532, 1.742)